Reaction enthalpies from bond strengths (calculated, isolated molecules, 298.15 K, bond dissociation enthalpies in kJ/mol, from a machine-learned potential, ±2 kJ/mol)

C#CCOCSC + water (O) -> CSCOO + propyne (C#CC); broken O-C in C#CCOCSC 299.6, O-H in water (O) 496.4; formed O-O in CSCOO 183.3, C-H in propyne (C#CC) 382.9; ΔH 796.0 - 566.2 = 229.8 kJ/mol

C#CCOC[N+](=O)[O-] + methane (C) -> C#CCOCC + O=[NH+][O-]; broken C-N in C#CCOC[N+](=O)[O-] 248.6, C-H in methane (C) 438.0; formed C-C in C#CCOCC 368.8, N-H in O=[NH+][O-] 294.5; ΔH 686.6 - 663.3 = 23.3 kJ/mol